A molecule relaxed and distorted: calculated positions (Å); atoms in the order of the SMILES, hydrogens last

CC(=O)N[C@@H]1N[C@H]1C=O

37.2 kcal/mol higher:
atom x y z
C1 2.398 -0.714 1.616
C2 1.602 -0.307 0.527
O3 1.895 -0.619 -0.659
N4 0.428 0.313 0.702
C5 -0.489 0.732 -0.266
N6 -1.839 1.166 0.126
C7 -1.553 -0.101 -0.634
C8 -2.082 -0.187 -2.020
O9 -2.365 0.871 -2.572
H10 3.441 -0.706 1.332
H11 2.180 -1.668 1.925
H12 2.214 -0.085 2.580
H13 0.130 0.553 1.615
H14 -0.048 1.219 -1.208
H15 -2.169 1.720 -0.510
H16 -1.756 -1.163 -0.048
H17 -2.268 -1.143 -2.498

Relaxed:
atom x y z
C1 2.415 -0.700 1.658
C2 1.583 -0.326 0.459
O3 1.881 -0.639 -0.679
N4 0.445 0.378 0.725
C5 -0.459 0.716 -0.313
N6 -1.770 1.080 0.143
C7 -1.629 -0.169 -0.619
C8 -2.082 -0.151 -2.027
O9 -2.334 0.881 -2.608
H10 3.463 -0.648 1.384
H11 2.186 -1.730 1.927
H12 2.224 -0.062 2.518
H13 0.157 0.573 1.666
H14 -0.022 1.236 -1.155
H15 -2.162 1.774 -0.489
H16 -1.739 -1.086 -0.057
H17 -2.159 -1.125 -2.533